# Reaction enthalpies from bond strengths, calculated (isolated molecules, 298.15 K, bond dissociation enthalpies in kcal/mol, from a machine-learned potential, ±0.5 kcal/mol)

CCC=CC(=O)COC + chloromethane, CCl -> COCC(=O)C=CC(C)C + hydrogen chloride, Cl; broken C-H in CCC=CC(=O)COC 81.1, C-Cl in chloromethane, CCl 83.6; formed C-C in COCC(=O)C=CC(C)C 70.5, H-Cl in hydrogen chloride, Cl 103.0; ΔH 164.7 - 173.5 = -8.8 kcal/mol